Distorted molecules: calculated forces (eV/Å, ±0.009) and positions (Å); atoms in the order of the SMILES, hydrogens last

CO/C(Cc1ccco1)=N/CC(N)=O:

Energy above the relaxed shape: 2.236 eV

{"atoms": ["C", "O", "C", "C", "C", "C", "C", "C", "O", "N", "C", "C", "N", "O", "H", "H", "H", "H", "H", "H", "H", "H", "H", "H", "H", "H"],
 "forces": [[1.134, 4.359, 2.056], [-0.961, -6.815, -6.056], [-0.189, 0.385, 1.253], [-0.071, 0.321, 0.525], [-0.079, 0.014, 0.037], [0.012, -0.006, 0.013], [0.011, -0.009, 0.004], [-0.001, -0.012, 0.009], [0.064, 0.016, -0.029], [-0.911, -0.418, 2.198], [0.12, -0.03, -0.331], [0.097, 0.166, -0.1], [-0.03, -0.065, 0.01], [-0.062, -0.051, 0.102], [0.209, -0.192, -0.095], [0.8, 2.211, 0.418], [-0.167, -0.021, -0.2], [0.079, 0.047, -0.034], [-0.009, -0.021, 0.033], [0.003, 0.019, -0.021], [0.001, -0.002, 0.003], [-0.008, 0.004, -0.002], [-0.038, 0.016, 0.091], [-0.027, 0.025, 0.092], [-0.01, -0.011, 0.022], [0.031, 0.07, 0.003]],
 "positions": [[1.036, 1.776, 2.178], [0.485, 0.618, 2.397], [0.674, -0.097, 0.811], [0.03, -1.46, 0.774], [-1.433, -1.364, 0.519], [-2.528, -1.624, 1.274], [-3.664, -1.303, 0.46], [-3.167, -0.872, -0.723], [-1.806, -0.902, -0.708], [1.264, 0.521, -0.122], [1.387, -0.114, -1.423], [2.098, 0.767, -2.436], [2.435, 1.996, -1.992], [2.323, 0.36, -3.561], [2.103, 1.801, 1.971], [0.841, 2.048, 3.21], [0.525, 2.456, 1.499], [0.504, -2.072, 0.008], [0.177, -1.938, 1.739], [-2.526, -1.991, 2.285], [-4.703, -1.384, 0.722], [-3.617, -0.53, -1.635], [0.414, -0.357, -1.852], [1.964, -1.04, -1.374], [2.91, 2.623, -2.614], [2.228, 2.241, -1.042]]}

Bond to hydrogen, length, relaxed length, force on H away from its neighbour:
C1–H15 1.087 1.087 0.219
C1–H16 1.085 1.085 0.808
C1–H17 1.088 1.088 0.190
C4–H18 1.089 1.089 0.032
C4–H19 1.087 1.087 0.037
C6–H20 1.076 1.076 -0.026
C7–H21 1.075 1.075 0.000
C8–H22 1.073 1.073 0.006
C11–H23 1.091 1.091 -0.005
C11–H24 1.092 1.092 -0.031
N13–H25 1.003 1.003 -0.025
N13–H26 1.003 1.003 0.014

C#CCC(=O)/C=C\[C@H](O)Br:

Energy above the relaxed shape: 0.179 eV

{"atoms": ["C", "C", "C", "C", "O", "C", "C", "C", "O", "Br", "H", "H", "H", "H", "H", "H", "H"],
 "forces": [[-0.861, 0.316, -0.017], [-0.835, 0.799, 0.188], [1.152, -2.042, -1.103], [0.12, 0.669, -0.227], [-0.035, 0.052, -0.057], [-0.717, 0.898, 1.435], [0.622, -1.375, -0.515], [-0.392, 1.214, 1.208], [0.133, -0.032, -0.344], [-0.169, 0.027, -0.167], [0.507, -0.242, -0.009], [-0.229, 0.15, 0.198], [0.351, 0.556, 0.517], [0.343, -0.88, -0.64], [0.021, -0.029, -0.053], [0.047, 0.029, -0.281], [-0.059, -0.113, -0.133]],
 "positions": [[1.996, -2.695, 1.378], [0.915, -2.164, 1.472], [-0.393, -1.404, 1.601], [-0.4, -0.146, 0.775], [-0.815, 0.872, 1.306], [0.044, -0.232, -0.65], [-0.003, 0.747, -1.568], [-0.323, 2.162, -1.518], [-0.211, 2.833, -0.333], [-2.213, 2.217, -2.207], [2.903, -3.207, 1.259], [-0.587, -1.188, 2.637], [-1.172, -2.084, 1.172], [0.355, -1.204, -0.908], [0.267, 0.437, -2.572], [0.22, 2.726, -2.258], [-0.518, 2.265, 0.399]]}

Bond to hydrogen, length, relaxed length, force on H away from its neighbour:
C1–H11 1.048 1.061 0.558
C3–H12 1.076 1.087 0.262
C3–H13 1.120 1.094 -0.780
C6–H14 1.053 1.082 1.071
C7–H15 1.085 1.084 0.063
C8–H16 1.077 1.084 0.232
O9–H17 0.976 0.979 -0.015